A distorted molecule: calculated positions (Å), displacements from the relaxed shape (Å), forces (eV/Å, ±0.009) and work on the way back, half of force times distance (eV); atoms in the order of the SMILES, hydrogens last

**CN(C)C1CCCC1**

Positions:
C1 -1.999 -0.149 1.369
N2 -0.534 -0.028 1.346
C3 -0.165 1.148 2.156
C4 -0.108 0.154 -0.084
C5 -0.399 -1.050 -0.941
C6 0.521 -0.925 -2.145
C7 1.734 -0.067 -1.666
C8 1.414 0.248 -0.166
H9 -2.294 -1.042 0.887
H10 -2.539 0.700 0.896
H11 -2.273 -0.175 2.377
H12 -0.576 2.109 1.724
H13 -0.531 0.994 3.166
H14 0.919 1.218 2.158
H15 -0.582 1.071 -0.479
H16 -0.131 -1.938 -0.393
H17 -1.442 -1.100 -1.248
H18 0.817 -1.929 -2.538
H19 0.015 -0.372 -2.960
H20 2.680 -0.561 -1.776
H21 1.798 0.856 -2.216
H22 1.900 -0.511 0.508
H23 1.794 1.242 0.146

Displacements:
C1 -0.006 0.000 0.002
N2 0.015 -0.033 0.030
C3 -0.003 0.000 0.030
C4 -0.019 -0.004 -0.027
C5 0.007 -0.003 0.000
C6 -0.001 -0.033 0.007
C7 0.015 -0.022 -0.010
C8 -0.018 -0.010 0.014
H9 0.003 0.016 0.034
H10 -0.020 -0.004 -0.011
H11 0.036 0.049 -0.028
H12 -0.009 0.015 -0.006
H13 0.007 -0.020 0.028
H14 -0.002 -0.013 -0.016
H15 -0.040 0.009 0.030
H16 0.030 0.009 -0.019
H17 0.011 0.008 -0.016
H18 -0.018 -0.070 0.003
H19 0.009 0.006 0.002
H20 0.012 0.003 0.003
H21 0.009 -0.024 0.011
H22 0.034 -0.005 0.040
H23 -0.034 0.018 0.021

Forces:
C1 0.911 0.970 -0.735
N2 -0.594 0.722 -1.108
C3 -0.099 0.033 -1.039
C4 0.562 -0.050 1.845
C5 -0.495 0.086 -0.489
C6 0.422 0.070 -0.937
C7 -0.689 -0.108 0.974
C8 0.933 0.173 -0.191
H9 -0.333 -0.905 -0.427
H10 0.354 -0.134 0.045
H11 -0.698 -0.185 1.542
H12 0.210 -0.728 0.437
H13 -0.002 0.144 0.051
H14 0.009 0.123 0.225
H15 0.098 -0.114 -0.120
H16 -0.087 -0.340 0.411
H17 -0.032 -0.200 0.072
H18 -0.201 0.880 0.256
H19 0.204 -0.454 0.314
H20 0.399 -0.313 -0.018
H21 -0.060 0.302 -0.289
H22 -0.680 0.582 -0.553
H23 -0.130 -0.554 -0.267

Work:
C1 0.003
N2 0.033
C3 0.015
C4 0.030
C5 0.002
C6 0.005
C7 0.009
C8 0.011
H9 0.015
H10 0.004
H11 0.039
H12 0.008
H13 0.001
H14 0.003
H15 0.004
H16 0.007
H17 0.002
H18 0.029
H19 0.000
H20 -0.002
H21 0.005
H22 0.024
H23 0.006

Sum of the work: 0.251 eV. Energy above the relaxed shape: 0.252 eV